**Bond lengths and angles of C=C(/C=C\c1ccc(C#N)cc1)CC#N (calculated, isolated molecules, atoms numbered as in the SMILES, hydrogens last)**

bond: length (Å)
C1=C2: 1.339
C2-C3: 1.469
C3=C4: 1.342
C4-C5: 1.477
C5:C6: 1.398
C6:C7: 1.387
C7:C8: 1.396
C8-C9: 1.434
C9#N10: 1.158
C8:C11: 1.396
C11:C12: 1.386
C2-C13: 1.514
C13-C14: 1.465
C14#N15: 1.156
C12:C5: 1.397

angle: value (degrees)
C1-C2-C3: 119.8
C1-C2-C13: 119.3
C3-C2-C13: 120.8
C2-C3-C4: 129.0
C3-C4-C5: 127.3
C4-C5-C6: 120.1
C4-C5-C12: 120.8
C6-C5-C12: 119.0
C5-C6-C7: 120.8
C6-C7-C8: 119.5
C7-C8-C9: 119.8
C7-C8-C11: 120.2
C9-C8-C11: 120.0
C8-C9-N10: 179.7